Enthalpies of isomers of C9H17NS, computed (gas phase, 298.15 K, ±0.009 eV)

isomer,enthalpy above the lowest of these (eV)
C1CS[C@@H]2CCNCC[C@@H]2C1,0.024
C1CS[C@@H]2CCNCC[C@H]2C1,0.000